Computed conformers of CC(C)[C@H]1C=CCC[C@H]1[Si](C)(C)C (isolated molecules, atoms numbered as in the SMILES, hydrogens last, ±0.004 eV)

| conformer | shape | energy above the lowest (eV) |
| --- | --- | --- |
| 1 | C1-C2-C4-C5 -62°; C8-C9-Si10-C11 54° | 0.000 |
| 2 | C1-C2-C4-C5 15°; C8-C9-Si10-C11 -173° | 0.114 |
| 3 | C1-C2-C4-C5 -41°; C8-C9-Si10-C11 -45° | 0.118 |
| 4 | C1-C2-C4-C5 177°; C8-C9-Si10-C11 -148° | 0.139 |